Electron affinities of radicals (computed, isolated molecules, 298.15 K, ±2 kJ/mol)

radical: anion | electron affinity (kJ/mol)
- CN(CCN)C(=O)[CH]C(=O)O: CN(CCN)C(=O)[CH-]C(=O)O | 286.5
- CN(CCN)C(=O)CC([O])=O: CN(CCN)C(=O)CC(=O)[O-] | 390.1